Computed isomers (gas phase, 298.15 K, machine-learned potential, ±1 kJ/mol)

C17H19F2N3O2

isomer: relative enthalpy (kJ/mol)
C#CN(C(=O)c1nccc(C(C)=O)n1)[C@@H]1CCCCC[C@H]1C(F)F: 0.0
C#CN(C(=O)c1nccc(C(C)=O)n1)[C@@H]1CCCCC[C@@H]1C(F)F: 14.5

C11H15NO

COC/N=C/CCc1ccccc1: 0.0
COC/N=C\CCc1ccccc1: 10.1

C13H15NO

O=C[C@@H](/C=C/C1CCC1)c1ccncc1: 0.0
O=C[C@@H](/C=C\C1CCC1)c1ccncc1: 2.3